Deprotonation enthalpies, computed (gas phase, 298.15 K, ±2 kJ/mol)

C#CCF (fluoromethylacetylene):

ion formed: atom; deprotonation enthalpy (kJ/mol)
[C-]#CCF: C; 1554.6

Cn1ccnc1S(C)(=O)=O:

[CH2-]S(=O)(=O)c1nccn1C: C; 1510.8

CC(=O)C(CO)COc1ccccc1:

[CH2-]C(=O)C(CO)COc1ccccc1: C; 1459.4
CC(=O)[C-](CO)COc1ccccc1: C; 1461.5
CC(=O)C(C[O-])COc1ccccc1: O; 1501.7